# Computed imine formation with methylamine with CN by substituent (isolated molecules, 298.15 K, ±0.6 kcal/mol)

substituent	molecule	product	reaction enthalpy (kcal/mol)
methoxycarbonyl	COC(=O)CC(=O)c1ccccc1	CN=C(CC(=O)OC)c1ccccc1 + O	-0.6
ethynyl	C#CCC(=O)c1ccccc1	C#CCC(=NC)c1ccccc1 + O	-0.4
fluoro	O=C(CF)c1ccccc1	CN=C(CF)c1ccccc1 + O	0.1
ethyl	CCCC(=O)c1ccccc1	CCCC(=NC)c1ccccc1 + O	0.8
methyl	CCC(=O)c1ccccc1	CCC(=NC)c1ccccc1 + O	1.3